Computed reaction enthalpies from bond strengths (isolated molecules, 298.15 K, bond dissociation enthalpies in kJ/mol, ±1.8 kJ/mol)

CS(=O)CCN + N → NCCS(=O)CN + [H][H]: ΔH 72 kJ/mol
  broken: C-H in CS(=O)CCN 424, N-H in N 449
  formed: C-N in NCCS(=O)CN 366, H-H in [H][H] 435